Conformers, calculated (isolated molecules, atoms numbered as in the SMILES, hydrogens last, ±0.1 kcal/mol)

**CC#CCSSCc1ccc(Cl)cc1**

conformer: shape | relative energy (kcal/mol)
1: C3-C4-S5-S6 179°; C4-S5-S6-C7 90°; S5-S6-C7-C8 -59°; S6-C7-C8-C9 99° | 0.00
2: C3-C4-S5-S6 72°; C4-S5-S6-C7 -86°; S5-S6-C7-C8 -56°; S6-C7-C8-C9 -79° | 0.38
3: C3-C4-S5-S6 -62°; C4-S5-S6-C7 91°; S5-S6-C7-C8 -161°; S6-C7-C8-C9 75° | 0.82

**CC(=O)CCSSCBr**

1: C1-C2-C4-C5 162°; C2-C4-C5-S6 -70°; C4-C5-S6-S7 -67°; C5-S6-S7-C8 -90°; S6-S7-C8-Br9 78° | 0.00
2: C1-C2-C4-C5 -155°; C2-C4-C5-S6 74°; C4-C5-S6-S7 -132°; C5-S6-S7-C8 84°; S6-S7-C8-Br9 65° | 0.68
3: C1-C2-C4-C5 50°; C2-C4-C5-S6 56°; C4-C5-S6-S7 63°; C5-S6-S7-C8 -95°; S6-S7-C8-Br9 -69° | 1.07
4: C1-C2-C4-C5 91°; C2-C4-C5-S6 -176°; C4-C5-S6-S7 59°; C5-S6-S7-C8 88°; S6-S7-C8-Br9 -80° | 1.15
5: C1-C2-C4-C5 176°; C2-C4-C5-S6 175°; C4-C5-S6-S7 69°; C5-S6-S7-C8 -106°; S6-S7-C8-Br9 93° | 1.27

**CC(=O)CCSSCC(=O)O**

1: C1-C2-C4-C5 -156°; C2-C4-C5-S6 88°; C4-C5-S6-S7 -48°; C5-S6-S7-C8 -76°; S6-S7-C8-C9 -52° | 0.00
2: C1-C2-C4-C5 -168°; C2-C4-C5-S6 -178°; C4-C5-S6-S7 -52°; C5-S6-S7-C8 -85°; S6-S7-C8-C9 82° | 0.11
3: C1-C2-C4-C5 -170°; C2-C4-C5-S6 -74°; C4-C5-S6-S7 -52°; C5-S6-S7-C8 112°; S6-S7-C8-C9 -51°; hydrogen bond O11-H···O3 2.29 Å | 0.40
4: C1-C2-C4-C5 161°; C2-C4-C5-S6 -70°; C4-C5-S6-S7 -62°; C5-S6-S7-C8 -85°; S6-S7-C8-C9 89° | 0.44

**CC(=O)CCSSCC1CC1**

1: C1-C2-C4-C5 -156°; C2-C4-C5-S6 88°; C4-C5-S6-S7 -44°; C5-S6-S7-C8 -81°; S6-S7-C8-C9 -64° | 0.00
2: C1-C2-C4-C5 149°; C2-C4-C5-S6 -93°; C4-C5-S6-S7 53°; C5-S6-S7-C8 91°; S6-S7-C8-C9 -68° | 0.26
3: C1-C2-C4-C5 159°; C2-C4-C5-S6 -71°; C4-C5-S6-S7 -69°; C5-S6-S7-C8 -92°; S6-S7-C8-C9 59° | 0.83
4: C1-C2-C4-C5 -177°; C2-C4-C5-S6 -177°; C4-C5-S6-S7 66°; C5-S6-S7-C8 85°; S6-S7-C8-C9 177° | 1.16
5: C1-C2-C4-C5 180°; C2-C4-C5-S6 178°; C4-C5-S6-S7 -66°; C5-S6-S7-C8 -84°; S6-S7-C8-C9 179° | 1.21

**CC(=O)CCSSCCO**

1: C1-C2-C4-C5 -152°; C2-C4-C5-S6 84°; C4-C5-S6-S7 -45°; C5-S6-S7-C8 -79°; S6-S7-C8-C9 169°; hydrogen bond O10-H···O3 2.02 Å | 0.00
2: C1-C2-C4-C5 157°; C2-C4-C5-S6 -69°; C4-C5-S6-S7 149°; C5-S6-S7-C8 -86°; S6-S7-C8-C9 103°; hydrogen bond O10-H···O3 1.91 Å | 1.34
3: C1-C2-C4-C5 -143°; C2-C4-C5-S6 -153°; C4-C5-S6-S7 48°; C5-S6-S7-C8 85°; S6-S7-C8-C9 -61°; hydrogen bond O10-H···O3 1.98 Å | 1.79
4: C1-C2-C4-C5 160°; C2-C4-C5-S6 -70°; C4-C5-S6-S7 -68°; C5-S6-S7-C8 -93°; S6-S7-C8-C9 65° | 1.87
5: C1-C2-C4-C5 178°; C2-C4-C5-S6 177°; C4-C5-S6-S7 176°; C5-S6-S7-C8 85°; S6-S7-C8-C9 69° | 2.97

**CC(=O)CCSSCN(C)C**

1: C1-C2-C4-C5 163°; C2-C4-C5-S6 -69°; C4-C5-S6-S7 -75°; C5-S6-S7-C8 101°; S6-S7-C8-N9 -80° | 0.00
2: C1-C2-C4-C5 159°; C2-C4-C5-S6 -71°; C4-C5-S6-S7 -68°; C5-S6-S7-C8 -85°; S6-S7-C8-N9 70° | 0.35
3: C1-C2-C4-C5 176°; C2-C4-C5-S6 178°; C4-C5-S6-S7 -178°; C5-S6-S7-C8 -91°; S6-S7-C8-N9 -93° | 0.90
4: C1-C2-C4-C5 -111°; C2-C4-C5-S6 179°; C4-C5-S6-S7 -67°; C5-S6-S7-C8 -90°; S6-S7-C8-N9 -93° | 1.11
5: C1-C2-C4-C5 179°; C2-C4-C5-S6 179°; C4-C5-S6-S7 -176°; C5-S6-S7-C8 -86°; S6-S7-C8-N9 66° | 1.40